# Computed electron affinities of radicals (gas phase, 298.15 K, ±0.5 kcal/mol)

| radical | anion | electron affinity (kcal/mol) |
| --- | --- | --- |
| [O]C1CCC(C2CC2)C1 | [O-]C1CCC(C2CC2)C1 | 45.5 |
| [O]C1CCC(F)C1 | [O-]C1CCC(F)C1 | 48.8 |
| [O]C1CCC(OC(F)(F)F)C1 | [O-]C1CCC(OC(F)(F)F)C1 | 54.2 |
| [O]C1CCC(c2cccs2)C1 | [O-]C1CCC(c2cccs2)C1 | 51.0 |
| [O]CC1CCC(C(F)(F)F)C1 | [O-]CC1CCC(C(F)(F)F)C1 | 53.1 |
| [O]CC1CCC(C2CCC2)C1 | [O-]CC1CCC(C2CCC2)C1 | 47.0 |
| OCC1CCC([S])C1 | OCC1CCC([S-])C1 | 51.9 |
| [O]CCC1CCC(S)C1 | [O-]CCC1CCC(S)C1 | 47.1 |
| OCCC1CCC([S])C1 | OCCC1CCC([S-])C1 | 52.5 |